Geometry, computed (isolated molecules, Å, at the energy minimum):

C#Cc1cnc(C#C)cn1, C8H4N2:

14
C8H4N2
C -0.6286 1.0554 -0.5207
N 0.6070 1.2670 -0.0474
C 1.2240 0.2106 0.4664
C -1.9761 3.0641 -1.5682
C 1.9733 -3.0630 1.5739
H 2.5166 -3.8693 2.0004
C 0.6303 -1.0558 0.5178
C -1.3408 2.1598 -1.0857
H 2.2221 0.3588 0.8551
H -2.2196 -0.3598 -0.8600
C 1.3413 -2.1596 1.0854
C -1.2217 -0.2114 -0.4709
N -0.6048 -1.2677 0.0432
H -2.5230 3.8708 -1.9893

Rotational constants (GHz): 6.055, 0.742, 0.661

C#Cc1cnc(C=C)cn1, C8H6N2:

16
C8H6N2
N 0.2640 -0.4368 1.7011
C 1.5629 1.2263 -2.6819
C -1.9603 -1.1696 2.1367
H -2.3317 -0.5012 -0.4295
C 0.7974 0.3648 -0.4967
C -2.8186 -1.6173 2.8564
H 2.7967 1.0449 -0.9913
H -3.5630 -2.0126 3.5017
H 2.1409 0.2236 1.1837
H 2.3450 1.6227 -3.3113
N -0.4501 0.1633 -0.9458
C -1.3217 -0.3319 -0.0804
C 1.1322 0.0590 0.8260
C -0.9781 -0.6357 1.2437
C 1.8068 0.9079 -1.4082
H 0.5777 1.0925 -3.1039

Rotational constants (GHz): 5.232, 0.754, 0.659

C#Cc1cnc(C=O)cn1, C7H4N2O:

14
C7H4N2O
H -1.1259 0.8670 1.8363
C 1.1547 0.8050 -0.4649
C 2.3068 1.6317 -0.9099
N 0.4734 1.2612 0.5896
H 1.3842 -0.7188 -1.9650
O 3.0134 1.3358 -1.8436
C -2.9711 -2.0462 1.2181
C -0.5553 0.5226 0.9851
C -2.0244 -1.4303 0.7959
C -0.9065 -0.6674 0.3333
H -3.8020 -2.6016 1.5772
H 2.4635 2.5434 -0.3126
C 0.8095 -0.3787 -1.1149
N -0.2204 -1.1237 -0.7246

Rotational constants (GHz): 5.376, 0.746, 0.655

C#Cc1cnc(Cc2ccccc2)cn1, C13H10N2:

25
C13H10N2
H 1.4680 2.0477 -4.1623
H 0.5144 -2.4420 -0.5192
C -1.6866 0.0676 2.7222
C 1.0846 -0.5218 -1.2842
C 2.2491 0.2312 -1.4097
N -1.3366 -1.1459 0.6947
H -0.6087 0.7163 -3.9518
C 0.0557 -0.3365 -2.2086
H -4.1174 1.4712 5.1315
N -0.3745 0.2391 2.9343
H 1.8875 -1.7008 0.3088
C 0.1939 0.5840 -3.2398
H 3.2999 1.7300 -2.5284
H 3.0543 0.0926 -0.6992
C 2.3889 1.1548 -2.4415
C -2.6088 0.6147 3.6711
H -3.2186 -0.7627 1.4555
C 1.3610 1.3330 -3.3588
C -3.4174 1.0668 4.4434
C 0.4349 -0.2804 2.0184
H 1.4976 -0.1475 2.1789
C 0.9172 -1.5014 -0.1456
C -0.0278 -0.9700 0.8952
C -2.1560 -0.6271 1.6048
H -0.8545 -0.9128 -2.1098

Rotational constants (GHz): 1.533, 0.293, 0.285

C#Cc1cnc(Cl)cn1, C6H3ClN2:

12
C6H3ClN2
H 0.5010 -2.7800 -0.2805
N -0.2398 -0.9154 -0.7697
H -2.1340 2.8140 -2.4599
C 1.0248 -1.2959 1.1995
C -0.3114 0.3655 -0.3725
Cl 1.8819 -2.4200 2.1843
N 0.9642 -0.0439 1.6040
C 0.4288 -1.7439 0.0180
C 0.2912 0.7911 0.8118
H 0.2279 1.8245 1.1221
C -1.6116 2.1089 -1.8619
C -1.0229 1.2950 -1.1952

Rotational constants (GHz): 6.074, 0.728, 0.650

C#Cc1cnc(F)cn1, C6H3FN2:

12
C6H3FN2
N -0.4132 -1.1176 0.2704
N 0.2145 1.4411 1.2174
H -0.9454 -1.5367 2.2267
H 0.5454 -0.9206 -4.1328
H 0.7516 1.8739 -0.7323
C 0.3709 1.1115 -0.0681
C 0.0599 -0.1596 -0.5466
F -0.4163 0.7846 3.2696
C -0.5673 -0.7900 1.5434
C -0.2468 0.4926 1.9858
C 0.4063 -0.7042 -3.1026
C 0.2403 -0.4751 -1.9308

Rotational constants (GHz): 6.073, 1.023, 0.875